Computed proton affinities (isolated molecules, 298.15 K, ±2 kJ/mol):

CCC(=CCC(C)=O)C1CC1:

| ion formed | atom | proton affinity (kJ/mol) |
| --- | --- | --- |
| CCC(=CCC(C)=[OH+])C1CC1 | O | 878.0 |

COC(=O)CC(=S)C=O:

| ion formed | atom | proton affinity (kJ/mol) |
| --- | --- | --- |
| COC(=[OH+])CC(=S)C=O | O | 847.5 |
| COC(=O)CC(=[SH+])C=O | S | 794.9 |

CC(CCl)CN(C)C:

| ion formed | atom | proton affinity (kJ/mol) |
| --- | --- | --- |
| CC(CCl)C[NH+](C)C | N | 970.5 |

CC#Cc1ncccn1:

| ion formed | atom | proton affinity (kJ/mol) |
| --- | --- | --- |
| CC#Cc1nccc[nH+]1 | N | 918.9 |

C=Cc1ccc2c(O)c[nH]c2c1:

| ion formed | atom | proton affinity (kJ/mol) |
| --- | --- | --- |
| C=Cc1ccc2c([OH2+])c[nH]c2c1 | O | 767.3 |